# Bonds broken and formed (calculated, gas phase, 298.15 K, bond dissociation enthalpies in kJ/mol, ±1.9 kJ/mol)

CP(C)C(C)(N)O + [H][H] (hydrogen) -> CC(O)P(C)C + N (ammonia)
Broken: C-N in CP(C)C(C)(N)O 349, H-H in [H][H] (hydrogen) 435
Formed: C-H in CC(O)P(C)C 376, N-H in N (ammonia) 449
ΔH = 784 - 825 = -41 kJ/mol

CS(=O)C(C)(N)O + ClCl (chlorine) -> Cl (hydrogen chloride) + CS(=O)C(N)(O)CCl
Broken: H-C in CS(=O)C(C)(N)O 423, Cl-Cl in ClCl (chlorine) 242
Formed: H-Cl in Cl (hydrogen chloride) 431, C-Cl in CS(=O)C(N)(O)CCl 343
ΔH = 665 - 774 = -109 kJ/mol

CSC(C)(N)O + Br (hydrogen bromide) -> NBr + CSC(C)O
Broken: N-C in CSC(C)(N)O 355, Br-H in Br (hydrogen bromide) 365
Formed: N-Br in NBr 218, C-H in CSC(C)O 386
ΔH = 720 - 604 = 116 kJ/mol

CSCC(N)(O)P(C)C + Br (hydrogen bromide) -> CSCC(N)(O)Br + CPC
Broken: C-P in CSCC(N)(O)P(C)C 267, Br-H in Br (hydrogen bromide) 365
Formed: C-Br in CSCC(N)(O)Br 284, P-H in CPC 335
ΔH = 632 - 619 = 13 kJ/mol